# Computed isomers (gas phase, 298.15 K, from a machine-learned potential, ±1 kJ/mol)

## C11H18N2OSi

| isomer | enthalpy above the lowest of these (kJ/mol) |
| --- | --- |
| C[Si](C)(C)C/C(=N\O)c1ccc(N)cc1 | 0.0 |
| C[Si](C)(C)C/C(=N/O)c1ccc(N)cc1 | 12.8 |

## C15H13FO

| isomer | enthalpy above the lowest of these (kJ/mol) |
| --- | --- |
| O[C@H](/C=C/c1ccc(F)cc1)c1ccccc1 | 0.0 |
| O[C@H](/C=C\c1ccc(F)cc1)c1ccccc1 | 8.4 |

## C8H12O2

| isomer | enthalpy above the lowest of these (kJ/mol) |
| --- | --- |
| C=C(C)/C=C/C(=O)OCC | 0.0 |
| C=C(C)/C=C\C(=O)OCC | 27.7 |

## C7H8F3NO3

| isomer | enthalpy above the lowest of these (kJ/mol) |
| --- | --- |
| NC(=O)[C@H]1CC[C@@H](OC(F)(F)F)C1=O | 0.0 |
| NC(=O)[C@H]1CC[C@H](OC(F)(F)F)C1=O | 0.7 |

## C17H32N4

| isomer | enthalpy above the lowest of these (kJ/mol) |
| --- | --- |
| C1CN[C@H](C[C@H]2CCC[C@]34NCCC[C@H]3CNC[C@@H]4N2)C1 | 0.0 |
| C1CN[C@H](C[C@H]2CCC[C@@]34NCCC[C@@H]3CNC[C@H]4N2)C1 | 8.0 |
| C1CN[C@H](C[C@H]2CCC[C@@]34NCCC[C@H]3CNC[C@H]4N2)C1 | 8.9 |
| C1CN[C@H](C[C@H]2CCC[C@]34NCCC[C@@H]3CNC[C@@H]4N2)C1 | 13.9 |

## C10H20S

| isomer | enthalpy above the lowest of these (kJ/mol) |
| --- | --- |
| CC(C)(C)[C@H]1CCCC[C@H]1S | 0.0 |
| CC(C)(C)[C@H]1CCCC[C@@H]1S | 7.5 |